Conformers of Cc1ccc(C/C(F)=N/O)cc1 (computed, gas phase, atoms numbered as in the SMILES, hydrogens last, ±0.004 eV):

conformer	shape	relative energy (eV)
1	C4-C5-C6-C7 82°; C5-C6-C7-F8 65°; C7-N9-O10-H20 180°	0.000
2	C4-C5-C6-C7 -91°; C5-C6-C7-F8 -65°; C7-N9-O10-H20 -180°	0.003
3	C4-C5-C6-C7 76°; C5-C6-C7-F8 65°; C7-N9-O10-H20 -1°	0.073